## Bond strengths, calculated (isolated molecules, 298.15 K, from a machine-learned potential, ±0.5 kcal/mol)

### N#CCC(O)CBr

bond	radicals formed	bond dissociation enthalpy (kcal/mol)
C-C	[C]#N + [CH2]C(O)CBr	120.9
O-H	N#CCC([O])CBr + [H]	109.6
C-H	N#CCC(O)[CH]Br + [H]	100.9
C-H	N#C[CH]C(O)CBr + [H]	94.7
C-O	N#CC[CH]CBr + [OH]	94.4
C-H	N#CC[C](O)CBr + [H]	91.9
C-C	N#CC[CH]O + [CH2]Br	88.4
C-C	[CH2]C#N + O[CH]CBr	76.6
C-Br	[CH2]C(O)CC#N + [Br]	72.1

### N#CCC(O)CC(=O)O

bond	radicals formed	bond dissociation enthalpy (kcal/mol)
C-C	[C]#N + [CH2]C(O)CC(=O)O	122.0
O-H	N#CCC(O)CC([O])=O + [H]	112.3
C-O	N#CCC(O)C[C]=O + [OH]	111.1
O-H	N#CCC([O])CC(=O)O + [H]	109.9
C-O	N#CC[CH]CC(=O)O + [OH]	98.7
C-H	N#CCC(O)[CH]C(=O)O + [H]	98.4
C-C	[CH2]C(O)CC#N + O=[C]O	95.8
C-H	N#CC[C](O)CC(=O)O + [H]	94.7
C-H	N#C[CH]C(O)CC(=O)O + [H]	94.7
C-C	N#CC[CH]O + [CH2]C(=O)O	86.5
C-C	[CH2]C#N + O=C(O)C[CH]O	80.5